Deprotonation enthalpies (calculated, gas phase, 298.15 K, from a machine-learned potential, ±0.6 kcal/mol)

COC(O)CONC1CC1

ion formed: atom; deprotonation enthalpy (kcal/mol)
COC([O-])CONC1CC1: O; 365.6

COC(OC(=O)c1cn[nH]c1)Oc1cccc(CCO)c1

COC(OC(=O)c1cn[n-]c1)Oc1cccc(CCO)c1: N; 330.3

COC(OC(F)(F)F)c1nnc[nH]1

COC(OC(F)(F)F)c1nnc[n-]1: N; 327.7